Conformers (computed, gas phase, atoms numbered as in the SMILES, hydrogens last, ±0.1 kcal/mol):

O=C(OC1CCCCCC1)c1nc2ccccc2[nH]1

| conformer | shape | relative energy (kcal/mol) |
| --- | --- | --- |
| 1 | O1-C2-O3-C4 0°; C2-O3-C4-C5 83°; O1-C2-C11-N12 -179° | 0.00 |
| 2 | O1-C2-O3-C4 -1°; C2-O3-C4-C5 158°; O1-C2-C11-N12 177° | 0.50 |
| 3 | O1-C2-O3-C4 0°; C2-O3-C4-C5 82°; O1-C2-C11-N12 -180° | 0.57 |
| 4 | O1-C2-O3-C4 1°; C2-O3-C4-C5 -151°; O1-C2-C11-N12 1° | 2.21 |

O=C(OC1CCCCCC1)c1nc2cccnc2[nH]1

| conformer | shape | relative energy (kcal/mol) |
| --- | --- | --- |
| 1 | O1-C2-O3-C4 -2°; C2-O3-C4-C5 -80°; O1-C2-C11-N12 178° | 0.00 |
| 2 | O1-C2-O3-C4 1°; C2-O3-C4-C5 -155°; O1-C2-C11-N12 -179° | 0.27 |
| 3 | O1-C2-O3-C4 1°; C2-O3-C4-C5 -156°; O1-C2-C11-N12 -179° | 0.59 |
| 4 | O1-C2-O3-C4 1°; C2-O3-C4-C5 -151°; O1-C2-C11-N12 -179° | 0.86 |
| 5 | O1-C2-O3-C4 1°; C2-O3-C4-C5 83°; O1-C2-C11-N12 1° | 1.92 |

O=C(OC1CCCCCCC1)[C@@]12CCCCCC[C@@H]1CCS2

| conformer | shape | relative energy (kcal/mol) |
| --- | --- | --- |
| 1 | O1-C2-O3-C4 1°; C2-O3-C4-C5 158°; O1-C2-C12-C13 39° | 0.00 |
| 2 | O1-C2-O3-C4 -2°; C2-O3-C4-C5 82°; O1-C2-C12-C13 -133° | 0.15 |
| 3 | O1-C2-O3-C4 -4°; C2-O3-C4-C5 -77°; O1-C2-C12-C13 -112° | 0.40 |
| 4 | O1-C2-O3-C4 1°; C2-O3-C4-C5 -150°; O1-C2-C12-C13 -116° | 0.74 |